## Fish of single atoms of B and N, B7N7, calculated

Start (Å):
B (3.19, 0.70, 0.06); N (1.72, 1.36, -0.08); B (0.30, 1.98, -0.04); N (-0.92, 1.36, 0.02); B (-2.19, 0.21, -0.04); N (-3.33, -0.74, -0.13); B (-4.43, -1.45, -0.10); N (-4.51, 0.01, 0.03); B (-4.51, 1.48, 0.01); N (-3.42, 0.65, 0.04); B (-1.00, -1.44, -0.02); N (0.27, -2.10, 0.06); B (1.70, -1.46, 0.12); N (3.03, -0.75, 0.08)

Relaxed: B7N7
Energy released: 675 kcal/mol, ±2%

---

## Heart of single atoms of H and N, H10N10

Start (Å):
N (-0.07, 1.13, 0.09); H (0.51, 2.03, -0.08); N (1.34, 2.55, 0.01); H (2.43, 2.41, -0.03); N (3.08, 1.74, -0.02); H (3.40, 0.87, 0.06); N (3.11, -0.22, 0.12); H (2.52, -0.94, -0.01); N (1.56, -1.73, 0.03); H (0.92, -2.41, 0.03); N (0.22, -3.10, -0.08); H (-0.89, -2.49, 0.13); N (-1.70, -1.53, -0.00); H (-2.48, -1.04, 0.02); N (-3.22, -0.21, -0.02); H (-3.41, 0.87, -0.25); N (-3.10, 1.86, 0.09); H (-2.44, 2.40, 0.04); N (-1.34, 2.53, 0.02); H (-0.40, 1.95, 0.02)

Relaxed: H3N3, 2 H2N2, HN2 and H2N
Energy released: 4585 kJ/mol, ±2%

Relaxed positions (Å):
N 0.27 -0.13 -0.38
H 0.72 2.56 0.81
N 0.84 3.52 0.45
H 2.14 4.41 -0.73
N 2.16 3.62 -0.09
H 2.35 2.75 -0.58
N 1.30 0.44 0.04
H 2.04 -0.27 0.09
N 1.14 -3.50 0.20
H -0.57 -6.35 0.36
N -1.40 -6.17 -0.21
H -1.24 -5.21 -0.52
N 0.13 -3.12 -0.29
H 0.06 -2.09 -0.46
N -2.05 1.73 -0.05
H -3.35 3.10 0.48
N -2.36 2.84 0.35
H -1.65 3.57 0.57
N 0.03 4.40 0.51
H -0.49 0.57 -0.41

Heated to 2200 K, 1.5 ps at each temperature: 2 H2N2, 2 H2N, 2 N2 (nitrogen) and 2 H